Bond lengths and angles of O=CCOB(OCCO)c1ncc(CCl)nn1, computed (isolated molecules, atoms numbered as in the SMILES, hydrogens last)

bond,length (Å)
O1=C2,1.204
C2-C3,1.509
C3-O4,1.417
O4-B5,1.355
B5-O6,1.349
O6-C7,1.426
C7-C8,1.517
C8-O9,1.415
B5-C10,1.592
C10:N11,1.355
N11:C12,1.315
C12:C13,1.403
C13-C14,1.494
C14-Cl15,1.785
C13:N16,1.323
N16:N17,1.337
N17:C10,1.334

angle,value (degrees)
O1-C2-C3,122.5
C2-C3-O4,108.2
C3-O4-B5,119.8
O4-B5-O6,119.1
O4-B5-C10,115.1
O6-B5-C10,125.8
B5-O6-C7,125.0
O6-C7-C8,109.9
C7-C8-O9,110.3
B5-C10-N11,117.5
B5-C10-N17,117.9
N11-C10-N17,124.6
C10-N11-C12,115.5
N11-C12-C13,121.1